# Geometry and vibrations of O=C=C/C=C\C1CCC1, C8H10O, calculated (isolated molecules, Å, at the energy minimum)

19
C8H10O
C -2.319 0.775 -0.953
H 0.329 1.061 1.689
C 2.271 -1.334 0.165
H 1.746 -1.643 -0.726
H 2.367 -0.089 1.932
H -2.214 -1.159 0.242
H -3.180 1.423 -0.810
H -2.119 0.343 1.182
C 1.749 -0.321 1.075
O 4.438 -2.472 0.572
C -0.917 1.418 -0.908
H -0.080 -0.584 -0.888
C -0.407 0.158 -0.159
C 3.424 -1.940 0.382
H -0.430 1.681 -1.845
H -2.457 0.193 -1.863
H -0.902 2.282 -0.243
C -1.884 -0.122 0.225
C 0.585 0.330 0.930

Frequencies (harmonic, cm-1): 29, 81, 88, 162, 210, 217, 368, 462, 512, 533, 620, 635, 662, 749, 789, 792, 912, 938, 947, 977, 978, 1036, 1038, 1106, 1137, 1182, 1204, 1239, 1252, 1257, 1271, 1281, 1290, 1335, 1356, 1475, 1482, 1492, 1517, 1689, 2178, 3056, 3058, 3068, 3068, 3116, 3119, 3134, 3144, 3175, 3214
Zero-point energy: 416 kJ/mol
Entropy at 298.15 K (vibrations below 60 cm^-1 counted as 60): 395.5 J/(mol K)
Rotational constants (GHz): 5.763, 0.591, 0.584